Calculated tautomeric equilibria (isolated molecules, 298.15 K, machine-learned potential, ±0.7 kcal/mol)

tautomer A: tautomer B, ΔH (A to B) (kcal/mol), ΔG (A to B) (kcal/mol)
- Cc1ccc(C=C(O)ON=CC(F)(F)F)cc1: Cc1ccc(CC(=O)ON=CC(F)(F)F)cc1, -17.9, -17.8
- C=CC=C(C(=N)O)C(=O)S(C)=O: C=CC=C(C(N)=O)C(=O)S(C)=O, -14.2, -14.3
- CC1CCCC(C=C2C=CCC(O)=N2)C(S)C1: CC1CCCC(Cc2cccc(O)n2)C(S)C1, -22.2, -21.5
- CC1CCCC(Cc2cccc(=O)[nH]2)C(S)C1: CC1CCCC(Cc2cccc(O)n2)C(S)C1, -0.3, -0.4
- CC1CCCC(C=C2C=CCC(=O)N2)C(S)C1: CC1CCCC(Cc2cccc(O)n2)C(S)C1, -12.7, -11.9
- CC1CCCC(C=C2C=CC=C(O)N2)C(S)C1: CC1CCCC(Cc2cccc(O)n2)C(S)C1, -28.3, -28.0
- CN(CCO)C(O)=CS(C)(=O)=O: CN(CCO)C(=O)CS(C)(=O)=O, -14.4, -14.0